Computed bond lengths and angles (isolated molecules, atoms numbered as in the SMILES, hydrogens last)

O=COCC(=O)O

bond: length (Å)
O1=C2: 1.197
C2-O3: 1.344
O3-C4: 1.416
C4-C5: 1.511
C5=O6: 1.197
C5-O7: 1.345

angle: value (degrees)
O1-C2-O3: 125.1
C2-O3-C4: 114.1
O3-C4-C5: 111.0
C4-C5-O6: 125.7
C4-C5-O7: 109.9
O6-C5-O7: 124.4

O=COCC(F)(F)F

bond: length (Å)
O1=C2: 1.197
C2-O3: 1.343
O3-C4: 1.421
C4-C5: 1.508
C5-F6: 1.332
C5-F7: 1.332
C5-F8: 1.336

angle: value (degrees)
O1-C2-O3: 124.9
C2-O3-C4: 113.9
O3-C4-C5: 106.8
C4-C5-F6: 112.0
C4-C5-F7: 112.0
C4-C5-F8: 109.0
F6-C5-F7: 107.8
F6-C5-F8: 107.9
F7-C5-F8: 107.9

O=COCC(F)F

bond: length (Å)
O1=C2: 1.199
C2-O3: 1.341
O3-C4: 1.428
C4-C5: 1.510
C5-F6: 1.357
C5-F7: 1.355

angle: value (degrees)
O1-C2-O3: 125.4
C2-O3-C4: 115.1
O3-C4-C5: 111.0
C4-C5-F6: 107.7
C4-C5-F7: 109.8
F6-C5-F7: 107.6

O=COCC1CC1

bond: length (Å)
O1=C2: 1.200
C2-O3: 1.334
O3-C4: 1.446
C4-C5: 1.493
C5-C6: 1.502
C6-C7: 1.502
C7-C5: 1.504

angle: value (degrees)
O1-C2-O3: 126.5
C2-O3-C4: 116.3
O3-C4-C5: 111.2
C4-C5-C6: 119.4
C4-C5-C7: 117.8
C6-C5-C7: 59.9
C5-C6-C7: 60.1
C6-C7-C5: 59.9

O=COCCF

bond: length (Å)
O1=C2: 1.200
C2-O3: 1.337
O3-C4: 1.435
C4-C5: 1.503
C5-F6: 1.384

angle: value (degrees)
O1-C2-O3: 125.7
C2-O3-C4: 115.1
O3-C4-C5: 111.8
C4-C5-F6: 109.9

O=COCCl

bond: length (Å)
O1=C2: 1.198
C2-O3: 1.342
O3-C4: 1.422
C4-Cl5: 1.756

angle: value (degrees)
O1-C2-O3: 125.0
C2-O3-C4: 113.5
O3-C4-Cl5: 107.3